Calculated positions (Å) and forces (kcal/mol/Å, ±0.2), a distorted molecule. Atoms in the order of the SMILES, hydrogens last

# C=C(/C=C/c1ccc(F)cc1)c1ccccc1

Energy above the relaxed shape: 229.2 kcal/mol

C1: at (2.593, -2.150, -0.547); force (91.6, -29.1, -35.8)
C2: at (1.470, -1.437, -0.458); force (-113.5, -24.6, -3.1)
C3: at (1.236, -0.300, 0.366); force (39.3, 105.4, 54.2)
C4: at (0.195, 0.639, 0.499); force (-35.3, -100.0, -93.5)
C5: at (0.062, 1.905, 1.215); force (89.6, -111.7, -57.5)
C6: at (1.225, 2.450, 1.700); force (59.4, 77.8, 136.7)
C7: at (1.072, 3.618, 2.530); force (21.4, 54.7, -49.3)
C8: at (-0.223, 4.443, 2.534); force (124.7, -179.6, -15.0)
F9: at (-0.262, 5.282, 3.462); force (-20.5, 90.4, 53.1)
C10: at (-1.243, 3.665, 2.131); force (-65.0, 31.1, -78.2)
C11: at (-1.091, 2.475, 1.195); force (-141.0, 109.0, 58.3)
C12: at (0.058, -1.920, -1.091); force (194.2, 7.2, -129.9)
C13: at (-1.057, -2.223, -0.444); force (235.0, 103.7, 29.9)
C14: at (-1.998, -2.718, -0.957); force (-420.0, -156.4, -181.7)
C15: at (-2.241, -2.817, -2.354); force (68.7, -69.9, -75.6)
C16: at (-0.941, -2.678, -3.185); force (-44.6, 20.8, 110.5)
C17: at (0.273, -2.226, -2.542); force (-86.5, 10.2, 3.3)
H18: at (2.750, -3.089, -1.440); force (-14.7, 67.6, 72.7)
H19: at (3.635, -1.724, 0.025); force (-71.2, -31.1, -40.3)
H20: at (2.199, 0.083, 0.858); force (-27.8, -17.2, -6.6)
H21: at (-0.755, 0.314, -0.264); force (52.7, 26.5, 55.7)
H22: at (2.227, 2.004, 2.113); force (-46.0, -1.3, -46.9)
H23: at (2.033, 4.179, 2.904); force (-44.2, -32.2, -8.4)
H24: at (-2.108, 4.389, 2.162); force (-8.7, -43.1, -1.9)
H25: at (-2.050, 2.077, 0.712); force (41.9, 10.6, 18.3)
H26: at (-0.988, -2.114, 0.475); force (6.7, 25.9, 196.9)
H27: at (-3.077, -2.978, -0.465); force (69.4, 13.2, -3.8)
H28: at (-3.155, -3.540, -2.882); force (59.9, 61.6, 42.0)
H29: at (-0.965, -2.815, -4.201); force (-2.8, -10.1, -53.1)
H30: at (1.064, -1.943, -3.319); force (-12.6, -9.4, 48.8)